## Calculated conformers of CC(=O)NCC[C@H](C)C(C)=O (isolated molecules, atoms numbered as in the SMILES, hydrogens last, ±0.1 kcal/mol)

conformer,shape,relative energy (kcal/mol)
1,C1-C2-N4-C5 -177°; C2-N4-C5-C6 -95°; N4-C5-C6-C7 66°; C5-C6-C7-C8 -175°; C6-C7-C9-C10 -154°,0.00
2,C1-C2-N4-C5 -173°; C2-N4-C5-C6 98°; N4-C5-C6-C7 -63°; C5-C6-C7-C8 -164°; C6-C7-C9-C10 -151°,0.14
3,C1-C2-N4-C5 -176°; C2-N4-C5-C6 75°; N4-C5-C6-C7 61°; C5-C6-C7-C8 60°; C6-C7-C9-C10 -65°,0.88
4,C1-C2-N4-C5 176°; C2-N4-C5-C6 -125°; N4-C5-C6-C7 58°; C5-C6-C7-C8 47°; C6-C7-C9-C10 174°; hydrogen bond N4-H···O11 2.25 Å,1.33
5,C1-C2-N4-C5 -178°; C2-N4-C5-C6 98°; N4-C5-C6-C7 -65°; C5-C6-C7-C8 -69°; C6-C7-C9-C10 -178°,2.07